Bond dissociation enthalpies (computed, isolated molecules, 298.15 K, from a machine-learned potential, ±0.5 kcal/mol)

**COC(=O)c1nc(Cl)co1**

bond	radicals formed	bond dissociation enthalpy (kcal/mol)
C-H	COC(=O)c1nc(Cl)[c]o1 + hydrogen atom, [H]	123.2
C-C	CO[C]=O + Clc1co[c]n1	109.1
C-O	methoxy radical, C[O] + O=[C]c1nc(Cl)co1	100.9
C-Cl	COC(=O)c1n[c]co1 + chlorine atom, [Cl]	99.9
C-H	[CH2]OC(=O)c1nc(Cl)co1 + hydrogen atom, [H]	99.6
C-O	methyl radical, [CH3] + [O]C(=O)c1nc(Cl)co1	90.2

**OCc1ccccc1O**

bond	radicals formed	bond dissociation enthalpy (kcal/mol)
C-O	OCc1[c]cccc1 + hydroxyl radical, [OH]	114.9
C-H	OCc1ccc[c]c1O + hydrogen atom, [H]	114.7
C-H	OCc1c[c]ccc1O + hydrogen atom, [H]	113.7
C-H	OCc1cc[c]cc1O + hydrogen atom, [H]	112.7
C-H	OCc1[c]cccc1O + hydrogen atom, [H]	112.4
O-H	[O]Cc1ccccc1O + hydrogen atom, [H]	106.2
C-C	[CH2]O + Oc1[c]cccc1	103.1
O-H	[O]c1ccccc1CO + hydrogen atom, [H]	87.9
C-O	hydroxyl radical, [OH] + [CH2]c1ccccc1O	84.7
C-H	O[CH]c1ccccc1O + hydrogen atom, [H]	84.4

**O=C(NCCl)OCCO**

bond	radicals formed	bond dissociation enthalpy (kcal/mol)
N-H	O=C([N]CCl)OCCO + hydrogen atom, [H]	110.2
O-H	[O]CCOC(=O)NCCl + hydrogen atom, [H]	106.5
C-N	O=[C]OCCO + [NH]CCl	101.8
C-H	O=C(NCCl)O[CH]CO + hydrogen atom, [H]	101.1
C-O	O=[C]NCCl + [O]CCO	101.0
C-H	O=C(N[CH]Cl)OCCO + hydrogen atom, [H]	96.5
C-N	[NH]C(=O)OCCO + [CH2]Cl	95.7
C-O	[CH2]COC(=O)NCCl + hydroxyl radical, [OH]	95.6
C-O	[O]C(=O)NCCl + [CH2]CO	92.0
C-H	O=C(NCCl)OC[CH]O + hydrogen atom, [H]	91.7
C-C	[CH2]OC(=O)NCCl + [CH2]O	87.6
C-Cl	[CH2]NC(=O)OCCO + chlorine atom, [Cl]	78.4

**CC(=O)NCP(C)CNc1cc(F)ccc1NO**

bond	radicals formed	bond dissociation enthalpy (kcal/mol)
C-F	CC(=O)NCP(C)CNc1c[c]ccc1NO + fluorine atom, [F]	126.6
C-H	CC(=O)NCP(C)CNc1cc(F)[c]cc1NO + hydrogen atom, [H]	116.0
C-H	CC(=O)NCP(C)CNc1[c]c(F)ccc1NO + hydrogen atom, [H]	115.4
C-H	CC(=O)NCP(C)CNc1cc(F)c[c]c1NO + hydrogen atom, [H]	114.7
N-H	CC(=O)[N]CP(C)CNc1cc(F)ccc1NO + hydrogen atom, [H]	103.6
C-N	CC(=O)NCP(C)C[NH] + ONc1[c]cc(F)cc1	100.1
C-H	[CH2]C(=O)NCP(C)CNc1cc(F)ccc1NO + hydrogen atom, [H]	98.7
C-H	[CH2]P(CNC(C)=O)CNc1cc(F)ccc1NO + hydrogen atom, [H]	96.8
C-N	acetyl radical, C[C]=O + CP(C[NH])CNc1cc(F)ccc1NO	95.2
C-N	CC([NH])=O + [CH2]P(C)CNc1cc(F)ccc1NO	90.7
C-H	CC(=O)N[CH]P(C)CNc1cc(F)ccc1NO + hydrogen atom, [H]	89.5
C-C	methyl radical, [CH3] + CP(CN[C]=O)CNc1cc(F)ccc1NO	88.7
C-H	CC(=O)NCP(C)[CH]Nc1cc(F)ccc1NO + hydrogen atom, [H]	84.4
N-H	CC(=O)NCP(C)C[N]c1cc(F)ccc1NO + hydrogen atom, [H]	83.7
C-N	CC(=O)NCP(C)CNc1[c]ccc(F)c1 + [NH]O	81.4
C-P	CC(=O)NC[P]CNc1cc(F)ccc1NO + methyl radical, [CH3]	74.4
N-H	CC(=O)NCP(C)CNc1cc(F)ccc1[N]O + hydrogen atom, [H]	70.9
O-H	CC(=O)NCP(C)CNc1cc(F)ccc1N[O] + hydrogen atom, [H]	70.1
C-P	[CH2]NC(C)=O + C[P]CNc1cc(F)ccc1NO	67.5
C-N	[CH2]P(C)CNC(C)=O + [NH]c1cc(F)ccc1NO	67.4
C-P	C[P]CNC(C)=O + [CH2]Nc1cc(F)ccc1NO	65.3
N-O	CC(=O)NCP(C)CNc1cc(F)ccc1[NH] + hydroxyl radical, [OH]	44.3

**CC(=O)CC(O)(C#N)C(N)=O**

bond	radicals formed	bond dissociation enthalpy (kcal/mol)
N-H	CC(=O)CC(O)(C#N)C([NH])=O + hydrogen atom, [H]	117.5
O-H	CC(=O)CC([O])(C#N)C(N)=O + hydrogen atom, [H]	112.1
C-N	CC(=O)CC(O)([C]=O)C#N + amino radical, [NH2]	104.7
C-C	CC(=O)C[C](O)C(N)=O + [C]#N	99.5
C-H	[CH2]C(=O)CC(O)(C#N)C(N)=O + hydrogen atom, [H]	96.6
C-H	CC(=O)[CH]C(O)(C#N)C(N)=O + hydrogen atom, [H]	95.0
C-C	methyl radical, [CH3] + N#CC(O)(C[C]=O)C(N)=O	88.5
C-C	acetyl radical, C[C]=O + [CH2]C(O)(C#N)C(N)=O	87.1
C-O	CC(=O)C[C](C#N)C(N)=O + hydroxyl radical, [OH]	84.3
C-C	CC(=O)C[C](O)C#N + N[C]=O	74.2
C-C	[CH2]C(C)=O + N#C[C](O)C(N)=O	66.1

**C=CCC(=O)OC(C)CS(C)=O**

bond	radicals formed	bond dissociation enthalpy (kcal/mol)
C-H	[CH]=CCC(=O)OC(C)CS(C)=O + hydrogen atom, [H]	112.0
C-H	C=[C]CC(=O)OC(C)CS(C)=O + hydrogen atom, [H]	109.2
C-H	[CH2]C(CS(C)=O)OC(=O)CC=C + hydrogen atom, [H]	103.4
C-H	[CH2]S(=O)CC(C)OC(=O)CC=C + hydrogen atom, [H]	101.7
C-O	C=CC[C]=O + CC([O])CS(C)=O	100.5
C-H	C=CCC(=O)OC(C)[CH]S(C)=O + hydrogen atom, [H]	99.5
C-C	vinyl radical, [CH]=C + [CH2]C(=O)OC(C)CS(C)=O	96.3
C-H	C=CCC(=O)O[C](C)CS(C)=O + hydrogen atom, [H]	96.1
C-C	C=CCC(=O)O[CH]C + [CH2]S(C)=O	88.6
C-O	C=CCC([O])=O + C[CH]CS(C)=O	88.3
C-C	C=CCC(=O)O[CH]CS(C)=O + methyl radical, [CH3]	88.3
C-H	C=C[CH]C(=O)OC(C)CS(C)=O + hydrogen atom, [H]	82.4
C-C	allyl radical, [CH2]C=C + CC(CS(C)=O)O[C]=O	78.4
C-S	[CH2]C(C)OC(=O)CC=C + C[S]=O	54.5
C-S	C=CCC(=O)OC(C)C[S]=O + methyl radical, [CH3]	54.4

**c1[nH]nc2c1CCCC2**

bond	radicals formed	bond dissociation enthalpy (kcal/mol)
C-H	[c]1[nH]nc2c1CCCC2 + hydrogen atom, [H]	118.9
N-H	C1=C2CCCCC2=N[N]1 + hydrogen atom, [H]	104.4
C-H	[CH]1CCc2n[nH]cc2C1 + hydrogen atom, [H]	99.1
C-H	[CH]1CCc2c[nH]nc2C1 + hydrogen atom, [H]	99.0
C-H	[CH]1CCCc2c[nH]nc21 + hydrogen atom, [H]	89.0
C-H	[CH]1CCCc2n[nH]cc21 + hydrogen atom, [H]	88.4

**CCC1CC2(Cc3ccc4[nH]cnc4c3CN)CCCCC12**

bond	radicals formed	bond dissociation enthalpy (kcal/mol)
C-H	CCC1CC2(Cc3ccc4[nH][c]nc4c3CN)CCCCC12 + hydrogen atom, [H]	115.7
C-H	CCC1CC2(Cc3c[c]c4[nH]cnc4c3CN)CCCCC12 + hydrogen atom, [H]	113.3
C-H	CCC1CC2(Cc3[c]cc4[nH]cnc4c3CN)CCCCC12 + hydrogen atom, [H]	112.3
C-C	[CH2]C12CCCCC1C(CC)C2 + NCc1[c]ccc2[nH]cnc12	101.5
C-H	CCC1[CH]C2(Cc3ccc4[nH]cnc4c3CN)CCCCC12 + hydrogen atom, [H]	101.5
C-H	[CH2]CC1CC2(Cc3ccc4[nH]cnc4c3CN)CCCCC12 + hydrogen atom, [H]	101.4
N-H	CCC1CC2(Cc3ccc4[nH]cnc4c3C[NH])CCCCC12 + hydrogen atom, [H]	100.3
C-H	CCC1CC2(Cc3ccc4[nH]cnc4c3CN)C[CH]CCC12 + hydrogen atom, [H]	99.1
C-H	CC[C]1CC2(Cc3ccc4[nH]cnc4c3CN)CCCCC12 + hydrogen atom, [H]	99.1
C-H	CCC1CC2(Cc3ccc4[nH]cnc4c3CN)CC[CH]CC12 + hydrogen atom, [H]	98.7
C-H	CCC1CC2(Cc3ccc4[nH]cnc4c3CN)CCCC[C]12 + hydrogen atom, [H]	98.5
N-H	CCC1CC2(Cc3ccc4c(c3CN)N=C[N]4)CCCCC12 + hydrogen atom, [H]	98.2
C-H	C[CH]C1CC2(Cc3ccc4[nH]cnc4c3CN)CCCCC12 + hydrogen atom, [H]	98.1
C-C	CCC1CC2(Cc3[c]c4nc[nH]c4cc3)CCCCC12 + [CH2]N	97.8
C-H	CCC1CC2(Cc3ccc4[nH]cnc4c3CN)[CH]CCCC12 + hydrogen atom, [H]	97.5
C-H	CCC1CC2(Cc3ccc4[nH]cnc4c3CN)CCC[CH]C12 + hydrogen atom, [H]	96.3
C-C	ethyl radical, [CH2]C + NCc1c(CC23C[CH]C2CCCC3)ccc2[nH]cnc12	91.1
C-H	CCC1CC2([CH]c3ccc4[nH]cnc4c3CN)CCCCC12 + hydrogen atom, [H]	89.3
C-C	methyl radical, [CH3] + [CH2]C1CC2(Cc3ccc4[nH]cnc4c3CN)CCCCC12	88.5
C-C	CCC1C[C]2CCCCC21 + [CH2]c1ccc2[nH]cnc2c1CN	79.1
C-H	CCC1CC2(Cc3ccc4[nH]cnc4c3[CH]N)CCCCC12 + hydrogen atom, [H]	75.7
C-N	[CH2]c1c(CC23CCCCC2C(CC)C3)ccc2[nH]cnc12 + amino radical, [NH2]	72.6